## Geometry, computed (gas phase, Å, at the energy minimum)

27
C8H16N2O
C 0.399 -0.240 1.738
H 1.306 -1.932 3.511
H 1.081 0.623 1.760
N 1.099 -1.485 1.480
C -0.743 2.185 -2.279
C 1.926 -1.834 2.621
H -1.768 -1.489 1.541
N -0.610 0.032 0.748
H 2.392 -2.349 0.094
H -1.236 3.152 -4.121
H 2.680 -0.616 0.352
C -0.384 0.929 -0.236
C -1.713 -0.894 0.634
H 2.414 -2.788 2.435
O 0.253 2.878 -2.126
H -2.643 2.647 -3.154
H 2.706 -1.084 2.822
C 1.905 -1.393 0.273
C -1.639 2.374 -3.481
H -1.583 -1.569 -0.215
C -1.143 1.138 -1.339
H -2.645 -0.344 0.503
H -2.032 0.561 -1.548
H -0.072 -0.328 2.719
H -1.721 1.440 -4.037
H 1.274 -1.162 -0.583
H 0.497 1.547 -0.112
SMILES: CC(=O)/C=C/N(C)CN(C)C

27
C8H16N2O
C 0.769 -1.882 -3.443
H -1.834 0.158 -0.697
C -0.408 0.149 2.039
O -0.313 -0.100 -2.294
H -2.512 -0.601 0.771
H 0.375 -1.384 -4.323
H -2.027 2.142 1.604
C -1.705 -0.631 0.039
C 0.394 -1.099 -2.205
H 1.529 2.834 1.640
H -1.394 0.054 2.494
H 1.406 -1.316 1.088
H -0.804 3.400 1.403
H -0.977 2.140 0.169
C -1.018 2.344 1.247
H 1.992 1.203 2.132
C 0.985 -1.560 -0.957
C 1.289 1.778 1.529
H 1.853 -1.970 -3.523
C 0.678 -1.135 0.302
H -1.738 -1.583 -0.490
H 1.856 -2.196 -1.043
H 1.422 1.504 0.475
H 0.366 -2.894 -3.381
N -0.065 1.549 2.005
N -0.448 -0.545 0.754
H 0.326 -0.359 2.665
SMILES: CC(=O)/C=C\N(C)CN(C)C

14
C5H6F2O
O 1.189 -1.851 1.449
C 1.101 -0.114 -0.363
C -0.800 -0.657 0.390
H -1.083 -0.453 1.421
H -1.637 -1.110 -0.139
C -0.096 0.485 -0.314
F -1.589 1.585 -1.722
C -0.593 1.786 -0.817
C 0.580 -1.390 0.272
H 0.552 -2.239 -0.406
H 2.070 0.174 -0.746
H 0.180 2.391 -1.288
F -1.133 2.505 0.204
H 1.258 -1.112 2.059
SMILES: O[C@@H]1C=C(C(F)F)C1

11
C3H5BrClN
H 1.570 0.906 -1.773
Br 3.028 0.889 0.223
C 0.304 0.330 -0.141
N -0.369 -0.721 0.085
Cl -2.983 -0.913 -0.202
H -1.725 0.485 1.195
H -0.006 1.319 0.209
H -1.610 -1.239 1.660
H 1.800 -0.771 -1.185
C 1.576 0.251 -0.907
C -1.585 -0.535 0.835
SMILES: ClC/N=C/CBr

37
C15H17N3O2
H -2.135 2.972 -1.048
C -0.779 -0.547 -2.396
H -1.762 0.755 2.479
H 0.818 3.459 -0.465
H -2.718 0.708 0.114
H -3.050 0.882 -1.593
O -0.618 -0.017 3.987
N 1.272 1.106 -0.339
C -0.486 -2.549 -0.500
H 0.754 -3.540 -1.948
C -2.241 0.819 -0.863
O 0.099 3.655 0.146
H 0.101 -0.622 3.759
H -0.646 1.888 3.239
H -1.763 -1.350 0.736
H 2.645 -2.597 0.222
C 0.155 -2.667 -1.727
C 0.270 0.570 1.816
H -0.381 -3.326 0.246
C -1.271 -1.432 -0.225
C 3.003 -1.621 0.544
C -0.612 2.440 0.325
C -1.420 -0.412 -1.162
H -0.885 0.231 -3.140
H 0.482 -1.749 -3.643
C 0.349 1.321 0.641
H -0.780 2.125 -1.777
H 3.027 -0.976 -1.534
N 1.080 -0.496 2.067
C 2.017 0.074 -0.051
C 0.001 -1.661 -2.679
N 3.119 -0.621 -0.592
C -0.754 0.855 2.896
H -1.274 2.611 1.173
H 3.921 -1.705 1.119
C -1.450 2.134 -0.916
C 1.913 -0.716 1.088
SMILES: OCc1nc2c(nc1[C@@H](O)CCc1ccccc1)NC2